Calculated bond dissociation enthalpies (isolated molecules, 298.15 K, some bonds left out, ±0.5 kcal/mol)

**c1nc2c(s1)NCC2**

bond: radicals formed | bond dissociation enthalpy (kcal/mol)
- C-H: [c]1nc2c(s1)NCC2 + hydrogen atom ([H]) | 111.2
- C-H: [CH]1Cc2ncsc2N1 + hydrogen atom ([H]) | 91.5
- C-H: [CH]1CNc2scnc21 + hydrogen atom ([H]) | 85.8
- N-H: c1nc2c(s1)[N]CC2 + hydrogen atom ([H]) | 76.1

**C=Cc1cccc(F)c1C=O**

- C-F: C=Cc1ccc[c]c1C=O + fluorine atom ([F]) | 124.7
- C-H: C=Cc1cc[c]c(F)c1C=O + hydrogen atom ([H]) | 115.7
- C-C: vinyl radical ([CH]=C) + O=Cc1[c]cccc1F | 115.5
- C-H: C=Cc1[c]ccc(F)c1C=O + hydrogen atom ([H]) | 113.2
- C-H: C=Cc1c[c]cc(F)c1C=O + hydrogen atom ([H]) | 113.0
- C-H: [CH]=Cc1cccc(F)c1C=O + hydrogen atom ([H]) | 110.7
- C-H: C=[C]c1cccc(F)c1C=O + hydrogen atom ([H]) | 101.1
- C-C: C=Cc1[c]c(F)ccc1 + formyl radical ([CH]=O) | 96.4
- C-H: C=Cc1cccc(F)c1[C]=O + hydrogen atom ([H]) | 90.2

**O=C(O)CC(=S)OCC(F)(F)F**

- C-F: O=C(O)CC(=S)OC[C](F)F + fluorine atom ([F]) | 127.1
- O-H: [O]C(=O)CC(=S)OCC(F)(F)F + hydrogen atom ([H]) | 111.0
- C-O: O=[C]CC(=S)OCC(F)(F)F + hydroxyl radical ([OH]) | 108.7
- C-H: O=C(O)CC(=S)O[CH]C(F)(F)F + hydrogen atom ([H]) | 100.5
- C-C: [CH2]OC(=S)CC(=O)O + F[C](F)F | 95.9
- C-O: O=C(O)C[C]=S + [O]CC(F)(F)F | 95.9
- C-H: O=C(O)[CH]C(=S)OCC(F)(F)F + hydrogen atom ([H]) | 90.6
- C-C: [CH2]C(=O)O + FC(F)(F)CO[C]=S | 85.1
- C-C: O=[C]O + [CH2]C(=S)OCC(F)(F)F | 79.2
- C-O: [O]C(=S)CC(=O)O + [CH2]C(F)(F)F | 63.9

**[C-]#[N+]Cc1ccc(C)cc1**

- C-H: [C-]#[N+]Cc1[c]cc(C)cc1 + hydrogen atom ([H]) | 113.0
- C-H: [C-]#[N+]Cc1c[c]c(C)cc1 + hydrogen atom ([H]) | 112.8
- C-C: [C-]#[N+]Cc1cc[c]cc1 + methyl radical ([CH3]) | 103.7
- C-C: [C-]#[N+][CH2] + Cc1cc[c]cc1 | 96.2
- C-H: [C-]#[N+]Cc1ccc([CH2])cc1 + hydrogen atom ([H]) | 89.7
- C-H: [C-]#[N+][CH]c1ccc(C)cc1 + hydrogen atom ([H]) | 81.5

**C[Si](C)(C)C1=CCCC1Oc1ccccc1**

- C-H: C[Si](C)(C)C1=CCCC1Oc1cc[c]cc1 + hydrogen atom ([H]) | 113.7
- C-H: C[Si](C)(C)C1=[C]CCC1Oc1ccccc1 + hydrogen atom ([H]) | 112.5
- C-H: C[Si](C)(C)C1=CCCC1Oc1c[c]ccc1 + hydrogen atom ([H]) | 112.4
- C-H: C[Si](C)(C)C1=CCCC1Oc1[c]cccc1 + hydrogen atom ([H]) | 112.3
- C-Si: C[Si](C)C + [C]1=CCCC1Oc1ccccc1 | 107.7
- C-O: C[Si](C)(C)C1=CCCC1[O] + phenyl radical ([c]1ccccc1) | 101.7
- C-H: [CH2][Si](C)(C)C1=CCCC1Oc1ccccc1 + hydrogen atom ([H]) | 101.3
- C-H: C[Si](C)(C)C1=CC[CH]C1Oc1ccccc1 + hydrogen atom ([H]) | 98.3
- C-Si: methyl radical ([CH3]) + C[Si](C)C1=CCCC1Oc1ccccc1 | 92.0
- C-H: C[Si](C)(C)C1=C[CH]CC1Oc1ccccc1 + hydrogen atom ([H]) | 84.1
- C-H: C[Si](C)(C)C1=CCC[C]1Oc1ccccc1 + hydrogen atom ([H]) | 84.0
- C-O: C[Si](C)(C)C1=CCC[CH]1 + phenoxy radical ([O]c1ccccc1) | 55.3

**CC(=O)Nc1ncnc(C(N)=O)n1**

- N-H: CC(=O)Nc1ncnc(C([NH])=O)n1 + hydrogen atom ([H]) | 116.7
- C-N: CC([NH])=O + NC(=O)c1n[c]ncn1 | 115.9
- N-H: CC(=O)[N]c1ncnc(C(N)=O)n1 + hydrogen atom ([H]) | 113.2
- C-H: CC(=O)Nc1n[c]nc(C(N)=O)n1 + hydrogen atom ([H]) | 108.5
- C-H: [CH2]C(=O)Nc1ncnc(C(N)=O)n1 + hydrogen atom ([H]) | 97.6
- C-N: acetyl radical (C[C]=O) + [NH]c1ncnc(C(N)=O)n1 | 97.5
- C-C: CC(=O)Nc1n[c]ncn1 + N[C]=O | 96.4
- C-C: methyl radical ([CH3]) + NC(=O)c1ncnc(N[C]=O)n1 | 90.5

**C#CCCSSC**

- C-H: [C]#CCCSSC + hydrogen atom ([H]) | 133.3
- C-C: [C]#C + [CH2]CSSC | 124.0
- C-H: C#CCCSS[CH2] + hydrogen atom ([H]) | 95.5
- C-H: C#CC[CH]SSC + hydrogen atom ([H]) | 95.3
- C-H: C#C[CH]CSSC + hydrogen atom ([H]) | 88.1
- C-C: C#C[CH2] + [CH2]SSC | 73.3
- S-S: C#CCC[S] + C[S] | 65.1
- C-S: C#CC[CH2] + CS[S] | 59.9
- C-S: C#CCCS[S] + methyl radical ([CH3]) | 59.1